Bonds broken and formed, calculated (isolated molecules, 298.15 K, bond dissociation enthalpies in kJ/mol, ±2 kJ/mol):

C=CCC(=O)NCC=O + Cl → C=CCl + CC(=O)NCC=O
Broken: C-C in C=CCC(=O)NCC=O 406.1, Cl-H in Cl 431.1
Formed: C-Cl in C=CCl 396.0, C-H in CC(=O)NCC=O 411.9
ΔH = 837.2 - 807.9 = 29.3 kJ/mol